**Reaction enthalpies from bond strengths, calculated (gas phase, 298.15 K, bond dissociation enthalpies in kcal/mol, machine-learned potential, ±0.6 kcal/mol)**

CC(=O)Nc1cocc1-c1ccccc1 + chlorine, ClCl → chlorobenzene, Clc1ccccc1 + CC(=O)Nc1cocc1Cl; broken C-C in CC(=O)Nc1cocc1-c1ccccc1 126.0, Cl-Cl in chlorine, ClCl 57.8; formed C-Cl in chlorobenzene, Clc1ccccc1 96.9, C-Cl in CC(=O)Nc1cocc1Cl 102.2; ΔH 183.8 - 199.1 = -15.3 kcal/mol

CC(=O)Nc1cocc1C(F)(F)F + methane, C → CC(F)(F)F + CC(=O)Nc1ccoc1; broken C-C in CC(=O)Nc1cocc1C(F)(F)F 116.6, C-H in methane, C 104.7; formed C-C in CC(F)(F)F 102.9, C-H in CC(=O)Nc1ccoc1 120.1; ΔH 221.3 - 223.0 = -1.7 kcal/mol